Calculated conformers (gas phase, atoms numbered as in the SMILES, hydrogens last, from a machine-learned potential, ±0.4 kJ/mol)

**C[P@@](Cc1nnsn1)CN(C[C@H]1CC[C@H](CC(F)(F)F)C1)C(F)F**

conformer	shape	energy above the lowest (kJ/mol)
1	C1-P2-C3-C4 -91°; P2-C3-C4-N5 -90°; C1-P2-C9-N10 -175°; P2-C9-N10-C11 -74°; C9-N10-C11-C12 150°	0.0
2	C1-P2-C3-C4 30°; P2-C3-C4-N5 77°; C1-P2-C9-N10 64°; P2-C9-N10-C11 95°; C9-N10-C11-C12 -75°	10.2
3	C1-P2-C3-C4 -98°; P2-C3-C4-N5 81°; C1-P2-C9-N10 -167°; P2-C9-N10-C11 -65°; C9-N10-C11-C12 104°	11.2
4	C1-P2-C3-C4 24°; P2-C3-C4-N5 76°; C1-P2-C9-N10 177°; P2-C9-N10-C11 -70°; C9-N10-C11-C12 -75°	14.7
5	C1-P2-C3-C4 -84°; P2-C3-C4-N5 79°; C1-P2-C9-N10 -175°; P2-C9-N10-C11 -80°; C9-N10-C11-C12 163°	19.9

**C=C[C@@H](COC)C[C@@H](N)C=C**

conformer	shape	energy above the lowest (kJ/mol)
1	C1-C2-C3-C4 115°; C2-C3-C4-O5 61°; C3-C4-O5-C6 -179°; C2-C3-C7-C8 55°; C3-C7-C8-N9 57°	0.0
2	C1-C2-C3-C4 129°; C2-C3-C4-O5 -51°; C3-C4-O5-C6 -66°; C2-C3-C7-C8 67°; C3-C7-C8-N9 61°	4.5
3	C1-C2-C3-C4 114°; C2-C3-C4-O5 62°; C3-C4-O5-C6 -179°; C2-C3-C7-C8 57°; C3-C7-C8-N9 56°	5.1
4	C1-C2-C3-C4 115°; C2-C3-C4-O5 -174°; C3-C4-O5-C6 179°; C2-C3-C7-C8 163°; C3-C7-C8-N9 175°	5.9
5	C1-C2-C3-C4 113°; C2-C3-C4-O5 -177°; C3-C4-O5-C6 179°; C2-C3-C7-C8 59°; C3-C7-C8-N9 59°	7.6

**C=C[C@@H](COC)C[C@H](N)C=C**

conformer	shape	energy above the lowest (kJ/mol)
1	C1-C2-C3-C4 122°; C2-C3-C4-O5 69°; C3-C4-O5-C6 -178°; C2-C3-C7-C8 -176°; C3-C7-C8-N9 -56°	0.0
2	C1-C2-C3-C4 114°; C2-C3-C4-O5 62°; C3-C4-O5-C6 -179°; C2-C3-C7-C8 58°; C3-C7-C8-N9 179°	3.5
3	C1-C2-C3-C4 120°; C2-C3-C4-O5 70°; C3-C4-O5-C6 179°; C2-C3-C7-C8 176°; C3-C7-C8-N9 69°	4.1
4	C1-C2-C3-C4 110°; C2-C3-C4-O5 -177°; C3-C4-O5-C6 180°; C2-C3-C7-C8 59°; C3-C7-C8-N9 -179°	4.8
5	C1-C2-C3-C4 110°; C2-C3-C4-O5 175°; C3-C4-O5-C6 67°; C2-C3-C7-C8 60°; C3-C7-C8-N9 179°	6.3

**c1[nH]cc2c1CC[C@@H]1CCCCC[C@H]21**

conformer	shape	energy above the lowest (kJ/mol)
1	differs in other angles	0.0
2	differs in other angles	0.3
3	differs in other angles	2.4
4	differs in other angles	7.2
5	differs in other angles	12.9

**CS[C@@]1(OC(F)(F)F)[C@@H](NC(=O)c2ccn[nH]2)NC[C@H]1C(C)=O**

conformer	shape	energy above the lowest (kJ/mol)
1	C1-S2-C3-O4 -66°; S2-C3-O4-C5 -44°; C3-O4-C5-F6 -158°; C3-C9-N10-C11 -126°; C9-N10-C11-O12 2°; hydrogen bond N10-H···O23 2.00 Å	0.0
2	C1-S2-C3-O4 -63°; S2-C3-O4-C5 -46°; C3-O4-C5-F6 84°; C3-C9-N10-C11 -110°; C9-N10-C11-O12 -8°; hydrogen bond N10-H···O23 2.00 Å; hydrogen bond N17-H···O23 2.20 Å	10.6
3	C1-S2-C3-O4 -102°; S2-C3-O4-C5 79°; C3-O4-C5-F6 83°; C3-C9-N10-C11 -133°; C9-N10-C11-O12 5°; hydrogen bond N10-H···O23 1.96 Å	12.7
4	C1-S2-C3-O4 36°; S2-C3-O4-C5 168°; C3-O4-C5-F6 -70°; C3-C9-N10-C11 -125°; C9-N10-C11-O12 -3°; hydrogen bond N10-H···O23 2.00 Å	24.2
5	C1-S2-C3-O4 61°; S2-C3-O4-C5 49°; C3-O4-C5-F6 154°; C3-C9-N10-C11 -142°; C9-N10-C11-O12 3°	24.4

**CS[C@@]1(OC(F)(F)F)[C@H](NC(=O)c2ccn[nH]2)NC[C@@H]1C(C)=O**

conformer	shape	energy above the lowest (kJ/mol)
1	C1-S2-C3-O4 56°; S2-C3-O4-C5 56°; C3-O4-C5-F6 31°; C3-C9-N10-C11 145°; C9-N10-C11-O12 -2°; hydrogen bond N10-H···O23 2.02 Å	0.0
2	C1-S2-C3-O4 -74°; S2-C3-O4-C5 -29°; C3-O4-C5-F6 -165°; C3-C9-N10-C11 131°; C9-N10-C11-O12 -12°	13.3
3	C1-S2-C3-O4 55°; S2-C3-O4-C5 58°; C3-O4-C5-F6 31°; C3-C9-N10-C11 139°; C9-N10-C11-O12 0°; hydrogen bond N10-H···O23 1.94 Å	13.6
4	C1-S2-C3-O4 -106°; S2-C3-O4-C5 59°; C3-O4-C5-F6 32°; C3-C9-N10-C11 128°; C9-N10-C11-O12 6°; hydrogen bond N10-H···O23 1.92 Å	14.4
5	C1-S2-C3-O4 50°; S2-C3-O4-C5 67°; C3-O4-C5-F6 88°; C3-C9-N10-C11 104°; C9-N10-C11-O12 -1°	31.9